**Deprotonation enthalpies, computed (gas phase, 298.15 K, from a machine-learned potential, ±0.02 eV)**

C#CCC(=O)CF:

ion formed	atom	deprotonation enthalpy (eV)
C#C[CH-]C(=O)CF	C	14.877
C#CCC(=O)[CH-]F	C	15.528
[C-]#CCC(=O)CF	C	15.911

O=C(CF)C[N+](=O)[O-]:

ion formed	atom	deprotonation enthalpy (eV)
O=C([CH-][N+](=O)[O-])CF	C	14.094
O=C([CH-]F)C[N+](=O)[O-]	C	15.068

CCCC(N)C#N:

ion formed	atom	deprotonation enthalpy (eV)
CCC[C-](N)C#N	C	16.300
CCCC([NH-])C#N	N	16.379

CNC(=O)OC:

ion formed	atom	deprotonation enthalpy (eV)
C[N-]C(=O)OC	N	15.688

O=C(O)CO[N+](=O)[O-]:

ion formed	atom	deprotonation enthalpy (eV)
O=C([O-])CO[N+](=O)[O-]	O	14.296

CC(=O)NC(C)C#N:

ion formed	atom	deprotonation enthalpy (eV)
CC(=O)[N-]C(C)C#N	N	14.945
CC(=O)N[C-](C)C#N	C	15.698
[CH2-]C(=O)NC(C)C#N	C	15.802

CSc1ccc(O)nn1:

ion formed	atom	deprotonation enthalpy (eV)
CSc1ccc([O-])nn1	O	14.782

OB(O)c1c[nH]cn1:

ion formed	atom	deprotonation enthalpy (eV)
OB(O)c1c[n-]cn1	N	14.804
[O-]B(O)c1c[nH]cn1	O	15.815